**Reaction thermochemistry (calculated, gas phase, 298.15 K, from a machine-learned potential, ±3 kJ/mol)**

reaction	type	ΔH (kJ/mol)
OCc1cscc1Cl + ClCl ⇌ OCc1csc(Cl)c1Cl + Cl	chlorination of the aromatic ring	-103
OCc1cscc1F + O[N+](=O)[O-] ⇌ O=[N+]([O-])c1scc(CO)c1F + O	nitration of the aromatic ring with nitric acid	-95